Isomers (computed, isolated molecules, 298.15 K, machine-learned potential, ±0.2 kcal/mol)

C8H15FSi:

isomer,enthalpy above the lowest of these (kcal/mol)
C[Si](C)(C)/C=C\[C@H]1C[C@@H]1F,2.8
C[Si](C)(C)/C=C\[C@H]1C[C@H]1F,1.9
C[Si](C)(C)/C=C/[C@H]1C[C@H]1F,0.0
C[Si](C)(C)/C=C/[C@H]1C[C@@H]1F,0.1

C11H13FO:

isomer,enthalpy above the lowest of these (kcal/mol)
Cc1ccc(/C=C/OCCF)cc1,0.0
Cc1ccc(/C=C\OCCF)cc1,0.5

C5H8F3NO2:

isomer,enthalpy above the lowest of these (kcal/mol)
O[C@H](C[C@@H]1CN1)OC(F)(F)F,0.0
O[C@H](C[C@H]1CN1)OC(F)(F)F,0.6

C11H12O4:

isomer,enthalpy above the lowest of these (kcal/mol)
C=C(CO/C=C/CC(=O)O)c1ccco1,0.1
C=C(CO/C=C\CC(=O)O)c1ccco1,0.0

C18H28N2O3:

isomer,enthalpy above the lowest of these (kcal/mol)
C[C@H]1NCCc2c(CCO)c(CN[C@H]3CCCCO3)cc(O)c21,4.1
C[C@H]1NCCc2c(CCO)c(CN[C@@H]3CCCCO3)cc(O)c21,0.0

C15H22O:

isomer,enthalpy above the lowest of these (kcal/mol)
CC(C)[C@@H]1CC[C@@H](Oc2ccccc2)CC1,0.0
CC(C)[C@@H]1CC[C@H](Oc2ccccc2)CC1,0.1

C11H12O3S:

isomer,enthalpy above the lowest of these (kcal/mol)
C[S@](=O)[C@H]1COC(=O)[C@H]1c1ccccc1,1.5
C[S@](=O)[C@H]1COC(=O)[C@@H]1c1ccccc1,0.5
C[S@](=O)[C@@H]1COC(=O)[C@@H]1c1ccccc1,2.4
C[S@](=O)[C@@H]1COC(=O)[C@H]1c1ccccc1,0.0

C18H21N5:

isomer,enthalpy above the lowest of these (kcal/mol)
C[C@H](c1ccccc1)[C@@H]1CCN([C@@H](C#N)Cc2cncnn2)C1,0.0
C[C@H](c1ccccc1)[C@H]1CCN([C@H](C#N)Cc2cncnn2)C1,0.9
C[C@H](c1ccccc1)[C@@H]1CCN([C@H](C#N)Cc2cncnn2)C1,0.0
C[C@H](c1ccccc1)[C@H]1CCN([C@@H](C#N)Cc2cncnn2)C1,1.0